Computed conformers (gas phase, atoms numbered as in the SMILES, hydrogens last, from a machine-learned potential, ±0.1 kcal/mol):

**CC(=O)N[C@@H]1CS[C@@H]2CNC[C@@](S)(C(=O)N[C@H]3CNC[C@@H](C)C3)[C@@H]12**

conformer: shape | energy above the lowest (kcal/mol)
- 1: C1-C2-N4-C5 -178°; C2-N4-C5-C6 -134°; C11-C12-S13-H38 56°; C11-C12-C14-O15 4°; C12-C14-N16-C17 -178°; S7 on C8 equatorial; S13 on C12 equatorial; C14 on C12 axial; C5 on C24 equatorial; N16 on C17 axial; C22 on C21 axial; hydrogen bond N10-H···O15 2.21 Å; hydrogen bond N16-H···O3 1.92 Å; hydrogen bond N19-H···O3 2.16 Å | 0.00
- 2: C1-C2-N4-C5 180°; C2-N4-C5-C6 -131°; C11-C12-S13-H38 55°; C11-C12-C14-O15 10°; C12-C14-N16-C17 -166°; hydrogen bond N10-H···O15 2.19 Å; hydrogen bond N16-H···O3 1.95 Å | 4.74
- 3: C1-C2-N4-C5 -177°; C2-N4-C5-C6 -133°; C11-C12-S13-H38 55°; C11-C12-C14-O15 0°; C12-C14-N16-C17 176°; hydrogen bond N10-H···O15 2.24 Å; hydrogen bond N16-H···O3 1.92 Å | 5.68
- 4: C1-C2-N4-C5 -179°; C2-N4-C5-C6 -140°; C11-C12-S13-H38 162°; C11-C12-C14-O15 2°; C12-C14-N16-C17 176°; hydrogen bond N10-H···O15 2.24 Å; hydrogen bond N16-H···O3 1.87 Å | 7.09
- 5: C1-C2-N4-C5 173°; C2-N4-C5-C6 60°; C11-C12-S13-H38 47°; C11-C12-C14-O15 162°; C12-C14-N16-C17 -171°; S7 on C8 equatorial; S13 on C12 equatorial; C14 on C12 axial; C5 on C24 equatorial; N16 on C17 axial; C22 on C21 axial | 10.49

**CC(=O)N[C@@H]1CSC[C@@H]1Br**

- 1: C1-C2-N4-C5 -171°; C2-N4-C5-C6 -164° | 0.00
- 2: C1-C2-N4-C5 -174°; C2-N4-C5-C6 -73° | 0.99
- 3: C1-C2-N4-C5 171°; C2-N4-C5-C6 62° | 3.82
- 4: C1-C2-N4-C5 6°; C2-N4-C5-C6 -140° | 3.82
- 5: C1-C2-N4-C5 -12°; C2-N4-C5-C6 -88° | 3.87

**CC(=O)N[C@@H]1CSC[C@H]1Br**

- 1: C1-C2-N4-C5 -177°; C2-N4-C5-C6 -168° | 0.00
- 2: C1-C2-N4-C5 -176°; C2-N4-C5-C6 -169° | 0.18
- 3: C1-C2-N4-C5 172°; C2-N4-C5-C6 67° | 1.07
- 4: C1-C2-N4-C5 -170°; C2-N4-C5-C6 -69° | 1.07
- 5: C1-C2-N4-C5 10°; C2-N4-C5-C6 -159° | 3.25

**CC(=O)N[C@@H]1CSC[C@H]2CCCCO[C@@]2(C(C)(C)C)C1**

- 1: C1-C2-N4-C5 -175°; C2-N4-C5-C6 -156°; O14-C15-C16-C17 -171° | 0.00
- 2: C1-C2-N4-C5 178°; C2-N4-C5-C6 -75°; O14-C15-C16-C17 -172° | 0.01
- 3: C1-C2-N4-C5 176°; C2-N4-C5-C6 68°; O14-C15-C16-C17 58° | 1.34
- 4: C1-C2-N4-C5 -179°; C2-N4-C5-C6 -156°; O14-C15-C16-C17 36° | 3.71

**CC(=O)N[C@@H]1CSCC[C@@H]1C(=O)OCN(CCO)[C@H]1CO[C@H]1C=O**

- 1: C1-C2-N4-C5 -175°; C2-N4-C5-C6 -156°; C9-C10-C11-O12 -117°; C10-C11-O13-C14 178°; C11-O13-C14-N15 -103°; N4 on C5 equatorial; C11 on C10 axial | 0.00
- 2: C1-C2-N4-C5 175°; C2-N4-C5-C6 -96°; C9-C10-C11-O12 -141°; C10-C11-O13-C14 178°; C11-O13-C14-N15 -179°; N4 on C5 equatorial; C11 on C10 axial; hydrogen bond N4-H···O12 2.14 Å; hydrogen bond O18-H···O24 2.16 Å | 1.71
- 3: C1-C2-N4-C5 -176°; C2-N4-C5-C6 -142°; C9-C10-C11-O12 -133°; C10-C11-O13-C14 -179°; C11-O13-C14-N15 -175°; N4 on C5 equatorial; C11 on C10 axial; hydrogen bond N4-H···O12 2.27 Å | 5.68

**CC(=O)N[C@@H]1CSCC[C@H]1C(=O)OCN(CCO)[C@@H]1CO[C@@H]1C=O**

- 1: C1-C2-N4-C5 -168°; C2-N4-C5-C6 -148°; C9-C10-C11-O12 -141°; C10-C11-O13-C14 168°; C11-O13-C14-N15 -170°; N4 on C5 equatorial; C11 on C10 equatorial; hydrogen bond O18-H···O24 2.05 Å | 0.00
- 2: C1-C2-N4-C5 177°; C2-N4-C5-C6 69°; C9-C10-C11-O12 111°; C10-C11-O13-C14 -170°; C11-O13-C14-N15 77°; N4 on C5 equatorial; C11 on C10 equatorial | 1.29
- 3: C1-C2-N4-C5 179°; C2-N4-C5-C6 67°; C9-C10-C11-O12 107°; C10-C11-O13-C14 -176°; C11-O13-C14-N15 80°; N4 on C5 equatorial; C11 on C10 equatorial | 4.06
- 4: C1-C2-N4-C5 180°; C2-N4-C5-C6 -160°; C9-C10-C11-O12 -81°; C10-C11-O13-C14 -176°; C11-O13-C14-N15 179° | 8.48